# Enthalpies of homolysis (computed, gas phase, 298.15 K, ±2 kJ/mol)

## CC(=O)C1CCC(S)C1

bond: radicals formed; enthalpy of homolysis (kJ/mol)
- C-C: [CH3] + O=[C]C1CCC(S)C1; 355
- C-C: C[C]=O + SC1C[CH]CC1; 337
- C-S: CC(=O)C1C[CH]CC1 + [SH]; 304
- C-H: [CH2]C(=O)C1CCC(S)C1 + [H]; 403
- C-H: CC(=O)[C]1CCC(S)C1 + [H]; 364
- C-H: CC(=O)C1[CH]CC(S)C1 + [H]; 407
- C-H: CC(=O)C1C[CH]C(S)C1 + [H]; 403
- C-H: CC(=O)C1CC[C](S)C1 + [H]; 385
- S-H: CC(=O)C1CCC([S])C1 + [H]; 366
- C-H: CC(=O)C1[CH]C(S)CC1 + [H]; 400

## CSCC(O)C(O)O

- C-S: [CH3] + OC(O)C(O)C[S]; 307
- C-S: C[S] + [CH2]C(O)C(O)O; 309
- C-C: [CH2]SC + O[CH]C(O)O; 334
- C-O: CSC[CH]C(O)O + [OH]; 403
- C-C: CSC[CH]O + O[CH]O; 365
- C-O: CSCC(O)[CH]O + [OH]; 413
- C-H: [CH2]SCC(O)C(O)O + [H]; 392
- C-H: CS[CH]C(O)C(O)O + [H]; 388
- C-H: CSC[C](O)C(O)O + [H]; 390
- O-H: CSCC([O])C(O)O + [H]; 452
- C-H: CSCC(O)[C](O)O + [H]; 394
- O-H: CSCC(O)C([O])O + [H]; 445

## C=Cc1nc(OC(C)=O)co1

- C-C: [CH]=C + CC(=O)Oc1co[c]n1; 528
- C-O: C=Cc1n[c]co1 + CC([O])=O; 445
- C-O: C=Cc1nc([O])co1 + C[C]=O; 298
- C-C: C=Cc1nc(O[C]=O)co1 + [CH3]; 403
- C-H: [CH]=Cc1nc(OC(C)=O)co1 + [H]; 473
- C-H: C=[C]c1nc(OC(C)=O)co1 + [H]; 450
- C-H: [CH2]C(=O)Oc1coc(C=C)n1 + [H]; 411
- C-H: C=Cc1nc(OC(C)=O)[c]o1 + [H]; 514

## C=C(COC=CC1CO1)OC(C)=O

- C-C: C=[C]OC(C)=O + [CH2]OC=CC1CO1; 421
- C-O: [CH2]C(=C)OC(C)=O + [O]C=CC1CO1; 209
- C-O: C=C(C[O])OC(C)=O + [CH]=CC1CO1; 425
- C-C: [CH]=COCC(=C)OC(C)=O + [CH]1CO1; 458
- C-O: C=[C]COC=CC1CO1 + CC([O])=O; 413
- C-O: C=C([O])COC=CC1CO1 + C[C]=O; 307
- C-C: C=C(COC=CC1CO1)O[C]=O + [CH3]; 402
- C-H: [CH]=C(COC=CC1CO1)OC(C)=O + [H]; 480
- C-H: C=C([CH]OC=CC1CO1)OC(C)=O + [H]; 361
- C-H: C=C(CO[C]=CC1CO1)OC(C)=O + [H]; 451
- C-H: C=C(COC=[C]C1CO1)OC(C)=O + [H]; 468
- C-H: C=C(COC=C[C]1CO1)OC(C)=O + [H]; 399
- C-H: C=C(COC=CC1[CH]O1)OC(C)=O + [H]; 433
- C-H: [CH2]C(=O)OC(=C)COC=CC1CO1 + [H]; 414